Calculated dissociation curves (gas phase, molecules kept rigid in the shapes that they have in contact, zero with the same shapes far apart, ±0.4 kJ/mol)

[SiH3]CP and ethane, CC, P···C:

{"distance_angstrom": 3.53, "energy_kj_per_mol": -3.4}
{"distance_angstrom": 3.73, "energy_kj_per_mol": -7.3}
{"distance_angstrom": 3.93, "energy_kj_per_mol": -8.2}
{"distance_angstrom": 4.13, "energy_kj_per_mol": -7.7}
{"distance_angstrom": 4.33, "energy_kj_per_mol": -6.7}
{"distance_angstrom": 4.63, "energy_kj_per_mol": -5.0}
{"distance_angstrom": 4.93, "energy_kj_per_mol": -3.6}
{"distance_angstrom": 5.43, "energy_kj_per_mol": -2.0}
{"distance_angstrom": 5.93, "energy_kj_per_mol": -1.2}
{"distance_angstrom": 6.93, "energy_kj_per_mol": -0.5}
{"distance_angstrom": 7.93, "energy_kj_per_mol": -0.2}
{"distance_angstrom": 9.93, "energy_kj_per_mol": 0.0}

C[P@@H]CN and ethane, CC, P···C:

{"distance_angstrom": 3.93, "energy_kj_per_mol": -3.9}
{"distance_angstrom": 4.13, "energy_kj_per_mol": -8.4}
{"distance_angstrom": 4.33, "energy_kj_per_mol": -9.4}
{"distance_angstrom": 4.53, "energy_kj_per_mol": -8.8}
{"distance_angstrom": 4.73, "energy_kj_per_mol": -7.6}
{"distance_angstrom": 5.03, "energy_kj_per_mol": -5.7}
{"distance_angstrom": 5.33, "energy_kj_per_mol": -4.1}
{"distance_angstrom": 5.83, "energy_kj_per_mol": -2.3}
{"distance_angstrom": 6.33, "energy_kj_per_mol": -1.3}
{"distance_angstrom": 7.33, "energy_kj_per_mol": -0.5}
{"distance_angstrom": 8.33, "energy_kj_per_mol": -0.2}
{"distance_angstrom": 10.33, "energy_kj_per_mol": -0.1}